Electron affinities of radicals (computed, gas phase, 298.15 K, from a machine-learned potential, ±2 kJ/mol)

{"radical": "C#CCC(=N)O[CH]C(N)=O", "anion": "C#CCC(=N)O[CH-]C(N)=O", "electron_affinity_kj_per_mol": 165}
{"radical": "[O]COB(O)O", "anion": "[O-]COB(O)O", "electron_affinity_kj_per_mol": 292}
{"radical": "C#CCC(=N)OCC([NH])=O", "anion": "C#CCC(=N)OCC([NH-])=O", "electron_affinity_kj_per_mol": 311}
{"radical": "[O]B(O)OCc1ccco1", "anion": "[O-]B(O)OCc1ccco1", "electron_affinity_kj_per_mol": 334}
{"radical": "[O]B(O)OCc1ccccc1", "anion": "[O-]B(O)OCc1ccccc1", "electron_affinity_kj_per_mol": 335}
{"radical": "[O]B(O)OCc1ccc(F)cc1", "anion": "[O-]B(O)OCc1ccc(F)cc1", "electron_affinity_kj_per_mol": 341}
{"radical": "[C]#CCC(=N)OCC(N)=O", "anion": "[C-]#CCC(=N)OCC(N)=O", "electron_affinity_kj_per_mol": 348}
{"radical": "[O]B(O)OCc1ccc(Cl)cc1", "anion": "[O-]B(O)OCc1ccc(Cl)cc1", "electron_affinity_kj_per_mol": 350}
{"radical": "[O]B(O)OCc1ccncc1", "anion": "[O-]B(O)OCc1ccncc1", "electron_affinity_kj_per_mol": 354}
{"radical": "[O]B(O)OCCO", "anion": "[O-]B(O)OCCO", "electron_affinity_kj_per_mol": 367}
{"radical": "[O]B(O)OCO", "anion": "[O-]B(O)OCO", "electron_affinity_kj_per_mol": 368}